## Computed bonds broken and formed (gas phase, 298.15 K, bond dissociation enthalpies in kcal/mol, ±0.5 kcal/mol)

N#CC(O)Cc1cccs1 + F -> Fc1cccs1 + CC(O)C#N; broken C-C in N#CC(O)Cc1cccs1 110.6, F-H in F 136.3; formed C-F in Fc1cccs1 124.1, C-H in CC(O)C#N 103.7; ΔH 246.9 - 227.8 = 19.1 kcal/mol